Bond lengths and angles of C#C[C@@H]1CCC=C[C@H]1CC=C, calculated (isolated molecules, atoms numbered as in the SMILES, hydrogens last)

{"bond": "C1#C2", "length_angstrom": 1.206}
{"bond": "C2-C3", "length_angstrom": 1.462}
{"bond": "C3-C4", "length_angstrom": 1.531}
{"bond": "C4-C5", "length_angstrom": 1.523}
{"bond": "C5-C6", "length_angstrom": 1.500}
{"bond": "C6=C7", "length_angstrom": 1.334}
{"bond": "C7-C8", "length_angstrom": 1.504}
{"bond": "C8-C9", "length_angstrom": 1.538}
{"bond": "C9-C10", "length_angstrom": 1.497}
{"bond": "C10=C11", "length_angstrom": 1.332}
{"bond": "C8-C3", "length_angstrom": 1.536}

{"angle": "C1-C2-C3", "value_degrees": 178.7}
{"angle": "C2-C3-C4", "value_degrees": 111.5}
{"angle": "C2-C3-C8", "value_degrees": 110.9}
{"angle": "C4-C3-C8", "value_degrees": 110.4}
{"angle": "C3-C4-C5", "value_degrees": 110.3}
{"angle": "C4-C5-C6", "value_degrees": 111.5}
{"angle": "C5-C6-C7", "value_degrees": 123.0}
{"angle": "C6-C7-C8", "value_degrees": 124.4}
{"angle": "C7-C8-C9", "value_degrees": 111.1}
{"angle": "C7-C8-C3", "value_degrees": 110.6}
{"angle": "C9-C8-C3", "value_degrees": 111.9}
{"angle": "C8-C9-C10", "value_degrees": 113.2}
{"angle": "C9-C10-C11", "value_degrees": 124.2}